## Calculated tautomeric equilibria (isolated molecules, 298.15 K, ±0.02 eV)

| tautomer A | tautomer B | ΔH (A to B) (eV) | ΔG (A to B) (eV) | B at equilibrium (%) |
| --- | --- | --- | --- | --- |
| C=C(O)Oc1cc(Cl)nc(Br)c1 | CC(=O)Oc1cc(Cl)nc(Br)c1 | -1.056 | -1.081 | >99 |
| C=C(O)ON1CCC(SC)CC1 | CSC1CCN(OC(C)=O)CC1 | -0.940 | -0.984 | >99 |
| CCc1c(C=O)ncnc1COC1=CC=CC(=O)C1 | CCc1c(C=O)ncnc1COc1cccc(O)c1 | -0.644 | -0.618 | >99 |
| CC=C1C=C(CN)C=CN1 | CCc1cc(CN)ccn1 | -0.899 | -0.886 | >99 |
| CC(O)=NC(CP(C)C)=C(O)O | CC(=O)NC(CP(C)C)C(=O)O | -1.484 | -1.496 | >99 |
| C=C(O)NC(CP(C)C)=C(O)O | CC(=O)NC(CP(C)C)C(=O)O | -1.974 | -2.012 | >99 |
| CC(O)=NC(CP(C)C)C(=O)O | CC(=O)NC(CP(C)C)C(=O)O | -0.612 | -0.654 | >99 |
| C=C(O)NC(CP(C)C)C(=O)O | CC(=O)NC(CP(C)C)C(=O)O | -1.103 | -1.140 | >99 |
| CS(=O)(=O)C1=NC(C(=N)O)N=C1 | CS(=O)(=O)c1c[nH]c(C(N)=O)n1 | -1.768 | -1.766 | >99 |
| CS(=O)(=O)c1cnc(C(=N)O)[nH]1 | CS(=O)(=O)c1c[nH]c(C(N)=O)n1 | -0.613 | -0.630 | >99 |
| CS(=O)(=O)c1cnc(C(N)=O)[nH]1 | CS(=O)(=O)c1c[nH]c(C(N)=O)n1 | -0.067 | -0.064 | 92 |
| CS(=O)(=O)C1=NC(=C(N)O)N=C1 | CS(=O)(=O)c1c[nH]c(C(N)=O)n1 | -0.810 | -0.826 | >99 |